Reaction enthalpies from bond strengths, calculated (isolated molecules, 298.15 K, bond dissociation enthalpies in kcal/mol, ±0.5 kcal/mol)

CC(C)(C)CC(C)(C)S + hydrogen, [H][H] → isobutane, CC(C)C + CC(C)(C)S: ΔH -13.8 kcal/mol
  broken: C-C in CC(C)(C)CC(C)(C)S 79.6, H-H in hydrogen, [H][H] 104.1
  formed: C-H in isobutane, CC(C)C 96.8, C-H in CC(C)(C)S 100.7